# Vibrations, calculated (gas phase, harmonic)

## CN(C)C(=O)CC(=O)CF, C6H10FNO2

Vibrational wavenumbers, cm⁻¹: 32, 60, 78, 97, 110, 133, 161, 209, 235, 305, 382, 442, 462, 518, 532, 594, 632, 806, 823, 954, 990, 1026, 1083, 1088, 1132, 1162, 1171, 1184, 1262, 1281, 1313, 1331, 1390, 1438, 1452, 1454, 1475, 1483, 1503, 1511, 1514, 1554, 1717, 1791, 3024, 3031, 3064, 3084, 3094, 3097, 3126, 3150, 3167, 3179
Zero-point energy: 4.394 eV
Entropy at 298.15 K (vibrations below 60 cm^-1 counted as 60): 447.8 J/(mol K)
Rotational constants (GHz): 2.225, 0.795, 0.756

## CN(C)C(=O)CC(N)=O, C5H10N2O2

Vibrational wavenumbers, cm⁻¹: 43, 51, 68, 106, 121, 184, 230, 317, 383, 418, 433, 472, 526, 575, 617, 678, 710, 825, 913, 970, 1009, 1091, 1105, 1135, 1159, 1174, 1229, 1290, 1314, 1373, 1440, 1453, 1488, 1489, 1503, 1519, 1524, 1555, 1632, 1706, 1769, 3032, 3035, 3096, 3098, 3102, 3160, 3175, 3176, 3566, 3713
Zero-point energy: 4.324 eV
Entropy at 298.15 K (vibrations below 60 cm^-1 counted as 60): 424.0 J/(mol K)
Rotational constants (GHz): 2.626, 1.179, 0.933

## COC(=O)C(=O)CC(=O)B(O)O, C5H7BO6

Vibrational wavenumbers, cm⁻¹: 19, 33, 54, 90, 105, 137, 155, 171, 197, 293, 320, 337, 358, 417, 451, 530, 564, 586, 623, 675, 678, 728, 845, 861, 930, 1007, 1015, 1037, 1079, 1123, 1185, 1204, 1231, 1312, 1369, 1415, 1429, 1481, 1494, 1498, 1505, 1708, 1778, 1796, 3062, 3069, 3116, 3153, 3190, 3793, 3850
Zero-point energy: 3.661 eV
Entropy at 298.15 K (vibrations below 60 cm^-1 counted as 60): 476.1 J/(mol K)
Rotational constants (GHz): 1.815, 0.484, 0.441

## COC(=O)C(=O)CC(=O)C#N, C6H5NO4

Vibrational wavenumbers, cm⁻¹: 20, 38, 76, 111, 143, 155, 173, 196, 244, 326, 353, 399, 478, 523, 561, 598, 655, 750, 848, 874, 941, 1008, 1099, 1135, 1185, 1210, 1233, 1345, 1379, 1434, 1483, 1499, 1505, 1766, 1780, 1803, 2269, 3066, 3072, 3123, 3158, 3196
Zero-point energy: 2.927 eV
Entropy at 298.15 K (vibrations below 60 cm^-1 counted as 60): 445.4 J/(mol K)
Rotational constants (GHz): 2.227, 0.646, 0.569

## COC(=O)C(=O)CC(=O)C(F)F, C6H6F2O4

Vibrational wavenumbers, cm⁻¹: 16, 33, 37, 83, 114, 148, 160, 176, 193, 224, 331, 359, 418, 449, 519, 562, 587, 619, 692, 778, 850, 875, 947, 1010, 1108, 1131, 1147, 1185, 1205, 1211, 1235, 1349, 1370, 1380, 1394, 1437, 1482, 1499, 1505, 1782, 1789, 1804, 3070, 3070, 3129, 3135, 3155, 3192
Zero-point energy: 3.344 eV
Entropy at 298.15 K (vibrations below 60 cm^-1 counted as 60): 469.9 J/(mol K)
Rotational constants (GHz): 1.905, 0.492, 0.446

## COC(=O)C(=O)CC(=O)[C@@H]1CO1, C7H8O5

Vibrational wavenumbers, cm⁻¹: 34, 45, 65, 106, 113, 148, 160, 189, 201, 264, 337, 361, 429, 489, 516, 552, 569, 671, 751, 848, 850, 882, 902, 930, 982, 1016, 1091, 1136, 1158, 1168, 1185, 1204, 1210, 1231, 1258, 1346, 1374, 1405, 1438, 1482, 1499, 1505, 1534, 1766, 1773, 1801, 3070, 3078, 3121, 3132, 3154, 3175, 3192, 3224
Zero-point energy: 4.037 eV
Entropy at 298.15 K (vibrations below 60 cm^-1 counted as 60): 463.7 J/(mol K)
Rotational constants (GHz): 1.697, 0.586, 0.518